# Reaction enthalpies from bond strengths (calculated, isolated molecules, 298.15 K, bond dissociation enthalpies in kcal/mol, machine-learned potential, ±0.5 kcal/mol)

CC(=O)OCCCC(C)C + O → CC(C)CCCOO + CC=O; broken O-C in CC(=O)OCCCC(C)C 99.6, O-H in O 118.6; formed O-O in CC(C)CCCOO 43.4, C-H in CC=O 89.1; ΔH 218.2 - 132.5 = 85.7 kcal/mol

C#CN1C=CCC1 + CCl → C + C#CN1C=CC(Cl)C1; broken H-C in C#CN1C=CCC1 81.0, C-Cl in CCl 83.6; formed H-C in C 104.7, C-Cl in C#CN1C=CC(Cl)C1 66.5; ΔH 164.6 - 171.2 = -6.6 kcal/mol